Distorted molecules: computed positions (Å), displacements from the relaxed shape (Å), forces (eV/Å, ±0.009) and work on the way back, half of force times distance (eV); atoms in the order of the SMILES, hydrogens last

**Nc1nc(=O)[nH]cc1C(=O)O**

atom x y z dx dy dz Fx Fy Fz work
N1 0.533 -1.186 1.850 -0.016 -0.043 -0.006 3.494 -0.085 -1.560 0.021
C2 -0.189 -0.514 0.995 0.024 -0.038 0.012 -2.489 1.476 -1.139 0.065
N3 -1.470 -0.303 1.265 0.014 0.009 -0.019 0.782 -0.755 0.986 0.007
C4 -2.307 0.359 0.447 0.010 0.005 0.008 1.728 0.309 -1.652 -0.003
O5 -3.466 0.530 0.604 0.031 -0.025 -0.015 -2.517 0.236 0.760 0.048
N6 -1.762 0.902 -0.767 -0.023 0.045 -0.006 3.227 -0.816 0.207 0.056
C7 -0.397 0.724 -1.085 0.056 0.024 -0.006 -4.697 0.311 0.998 0.131
C8 0.347 0.025 -0.230 -0.040 -0.005 0.009 3.269 -0.856 -0.053 0.063
C9 1.793 -0.160 -0.578 -0.001 -0.007 -0.008 -0.415 -0.031 1.334 0.005
O10 2.625 -0.711 0.123 0.015 0.026 0.010 -0.425 -0.081 -0.185 0.005
O11 2.140 0.412 -1.721 0.003 0.008 0.028 -0.898 0.406 -0.720 0.010
H12 0.128 -1.490 2.665 0.022 -0.009 -0.026 -1.091 -0.736 2.003 0.035
H13 1.553 -1.301 1.661 0.030 -0.009 0.003 -1.410 0.137 0.239 0.021
H14 -2.406 1.342 -1.388 -0.032 -0.005 -0.018 -0.191 0.241 -0.248 -0.005
H15 -0.097 1.115 -2.011 0.013 -0.004 0.002 0.629 0.403 -0.875 -0.002
H16 3.051 0.206 -1.867 -0.028 -0.019 -0.007 1.002 -0.162 -0.095 0.012

Sum of the work: 0.470 eV. Energy above the relaxed shape: 0.475 eV

**CO[C@@H](CC(C)=O)C(=O)O**

atom x y z dx dy dz Fx Fy Fz work
C1 -2.440 0.731 -0.610 -0.127 0.098 -0.001 4.596 -1.996 -1.283 0.389
O2 -1.107 -0.342 -0.686 0.122 -0.064 0.071 -2.247 2.332 -1.147 0.252
C3 0.101 0.448 -0.849 0.065 0.088 -0.028 -1.203 -4.898 4.187 0.313
C4 1.012 -0.351 0.245 0.030 -0.047 0.088 2.419 2.480 -6.713 0.317
C5 0.607 0.092 1.505 -0.018 0.075 -0.088 0.823 -1.444 7.041 0.371
C6 1.374 -0.682 2.669 0.060 0.122 0.022 -3.983 -3.517 -2.349 0.360
O7 -0.184 0.914 1.893 -0.019 0.021 0.025 -0.779 0.912 -1.558 0.002
C8 0.682 0.316 -2.134 0.079 0.042 0.104 -16.390 -8.395 1.351 0.753
O9 1.511 0.771 -2.574 -0.142 0.004 -0.032 20.185 10.798 -6.233 1.312
O10 -0.053 -0.287 -3.194 0.108 0.118 -0.094 -5.982 -2.868 4.562 0.707
H11 -2.100 1.105 0.298 0.107 -0.085 -0.023 -0.468 1.094 1.672 0.091
H12 -2.310 1.403 -1.452 0.048 0.077 0.001 -0.439 -0.184 -0.022 0.018
H13 -3.180 0.004 -0.616 0.041 -0.034 -0.031 -1.620 -0.623 -0.012 0.022
H14 -0.111 1.421 -0.553 -0.054 0.004 0.014 0.258 1.867 0.420 0.000
H15 1.036 -1.421 -0.046 0.063 -0.034 -0.057 -0.385 0.634 0.767 0.045
H16 2.121 0.044 -0.036 0.118 0.009 -0.005 -2.132 -0.886 1.208 0.133
H17 2.344 -0.755 2.307 -0.042 0.088 -0.152 2.105 -0.313 0.333 0.083
H18 0.866 -1.871 2.587 -0.074 -0.044 -0.014 1.591 3.147 0.083 0.129
H19 1.133 -0.420 3.673 0.016 -0.031 0.042 0.293 0.798 0.412 0.001
H20 -0.962 -0.651 -2.587 -0.038 0.062 -0.003 3.355 1.061 -2.719 0.027

Sum of the work: 5.326 eV. Energy above the relaxed shape: 5.664 eV

**N#CC[C@@H](O)CC(=O)CF**

atom x y z dx dy dz Fx Fy Fz work
N1 0.761 -3.229 1.455 0.028 0.009 -0.019 -1.624 -2.736 1.650 0.051
C2 1.270 -2.349 0.967 -0.009 0.017 0.021 1.190 2.080 -1.438 0.003
C3 1.886 -1.244 0.296 -0.037 -0.011 0.010 1.695 0.970 -0.546 0.039
C4 1.085 0.063 0.388 -0.007 0.023 -0.015 0.995 -0.918 1.329 0.024
O5 1.879 1.039 -0.237 0.022 0.001 0.002 -1.130 1.613 0.330 0.011
C6 -0.249 -0.119 -0.225 0.028 -0.001 0.014 -1.361 0.109 -0.951 0.026
C7 -1.068 1.140 -0.157 0.018 -0.007 -0.008 -1.304 -0.822 -0.464 0.007
O8 -0.661 2.164 0.311 -0.010 -0.022 0.008 0.586 1.160 0.461 0.014
C9 -2.531 1.131 -0.672 -0.017 0.010 -0.025 1.499 -0.993 0.142 0.019
F10 -2.846 -0.089 -1.220 -0.004 0.014 -0.030 -0.067 -0.271 -0.174 -0.001
H11 2.079 -1.472 -0.766 0.001 -0.002 0.000 -0.287 -0.075 0.362 0.000
H12 2.904 -1.077 0.727 0.005 -0.015 -0.009 -0.830 -0.038 -0.189 0.001
H13 0.958 0.255 1.474 -0.003 -0.026 0.012 0.058 0.254 -0.459 0.006
H14 1.389 1.901 -0.077 -0.004 0.033 0.012 0.936 -1.464 -0.334 0.028
H15 -0.161 -0.371 -1.290 0.018 0.011 0.006 0.038 -0.053 0.081 0.000
H16 -0.843 -0.933 0.218 0.003 -0.005 -0.005 0.286 0.172 0.005 0.000
H17 -3.173 1.291 0.161 0.009 -0.036 -0.029 -0.545 0.344 0.657 0.018
H18 -2.639 1.881 -1.420 0.001 -0.010 -0.014 -0.134 0.667 -0.463 0.000

Sum of the work: 0.247 eV. Energy above the relaxed shape: 0.246 eV

**CC#C[C@@H](C=O)/C=C\SC**

atom x y z dx dy dz Fx Fy Fz work
C1 3.334 -0.083 1.883 0.000 0.000 0.000 0.017 0.007 0.007 0.000
C2 1.945 0.190 1.532 0.000 0.000 0.000 0.021 -0.005 -0.005 0.000
C3 0.800 0.402 1.219 0.000 0.000 0.000 -0.012 0.006 0.001 0.000
C4 -0.587 0.700 0.848 0.000 0.000 0.000 -0.024 0.012 -0.018 0.000
C5 -1.112 1.786 1.778 0.000 0.000 0.000 0.014 -0.018 0.027 0.000
O6 -1.686 2.775 1.407 0.000 0.000 0.000 -0.005 0.007 -0.010 0.000
C7 -0.750 1.065 -0.599 0.000 0.000 0.000 0.016 -0.002 0.003 0.000
C8 -0.857 0.161 -1.576 0.000 0.000 0.000 -0.008 -0.025 0.002 0.000
S9 -0.734 -1.564 -1.315 0.000 0.000 0.000 0.022 0.006 0.023 0.000
C10 -1.754 -2.140 -2.686 0.000 0.000 0.000 3.443 -1.015 -0.499 0.000
H11 3.881 -0.447 1.015 0.000 0.000 0.000 -0.005 0.004 0.006 0.000
H12 3.826 0.819 2.243 0.000 0.000 0.000 -0.006 -0.008 -0.009 0.000
H13 3.394 -0.838 2.665 0.000 0.000 0.000 -0.004 -0.005 0.000 0.000
H14 -1.188 -0.197 1.055 0.000 0.000 0.000 0.003 -0.002 0.001 0.000
H15 -0.921 1.598 2.849 0.000 0.000 0.000 -0.005 0.004 -0.008 0.000
H16 -0.771 2.119 -0.839 0.000 0.000 0.000 -0.006 0.008 -0.002 0.000
H17 -0.971 0.474 -2.606 0.000 0.000 0.000 0.001 0.007 -0.002 0.000
H18 -1.692 -3.224 -2.690 0.000 0.000 0.000 0.064 -0.028 -0.014 0.000
H19 -2.706 -1.861 -2.565 0.083 -0.023 -0.010 -3.589 1.074 0.503 0.164
H20 -1.368 -1.760 -3.629 0.000 0.000 0.000 0.063 -0.029 -0.008 0.000

Sum of the work: 0.164 eV. Energy above the relaxed shape: 0.151 eV

**CCC(=O)/N=C/[C@@H]1CO1**

atom x y z dx dy dz Fx Fy Fz work
C1 -1.113 2.525 2.302 -0.062 0.095 0.071 14.928 -3.789 -4.184 0.791
C2 -0.569 2.152 0.818 -0.011 0.160 -0.048 0.259 -3.988 2.921 0.391
C3 -0.788 0.529 0.584 -0.029 0.006 -0.031 0.913 0.553 0.286 0.016
O4 -1.190 -0.342 1.342 0.133 -0.112 -0.031 0.067 1.840 -0.634 0.089
N5 -0.220 0.166 -0.722 0.047 0.068 -0.072 0.632 -2.299 2.893 0.167
C6 0.470 -0.973 -0.557 0.029 -0.016 0.086 -2.794 7.562 -6.981 0.401
C7 0.972 -1.410 -1.790 0.023 0.128 0.106 2.508 -4.055 -2.462 0.361
C8 1.158 -2.907 -1.947 0.064 0.088 0.049 -0.291 0.097 -1.681 0.046
O9 2.314 -2.113 -1.854 0.083 0.054 -0.069 -0.776 0.224 1.755 0.087
H10 -0.421 1.942 2.992 0.111 0.051 -0.030 -1.032 0.630 -0.649 0.031
H11 -1.931 2.254 2.415 0.182 0.029 0.074 -13.535 -4.326 1.689 1.232
H12 -0.938 3.436 2.470 -0.052 -0.059 0.097 0.974 7.203 1.292 0.175
H13 0.533 2.223 0.586 0.029 0.017 -0.141 -1.269 0.497 0.555 0.053
H14 -1.151 2.533 0.061 -0.082 0.009 0.001 -1.065 1.384 -1.773 -0.049
H15 0.704 -1.560 0.150 0.000 -0.078 -0.130 1.077 -3.532 6.340 0.274
H16 0.885 -1.063 -2.776 0.094 -0.110 0.016 -0.894 1.764 -0.414 0.142
H17 0.812 -3.574 -1.127 -0.003 0.039 0.026 0.767 0.394 -0.634 0.002
H18 1.074 -3.237 -3.030 0.043 0.216 -0.056 -0.470 -0.158 1.681 0.074

Sum of the work: 4.285 eV. Energy above the relaxed shape: 4.003 eV

**OCC/C=C/C=N\c1ccncc1**

atom x y z dx dy dz Fx Fy Fz work
O1 -3.457 0.744 0.394 -0.034 0.021 0.015 -0.796 3.151 0.959 -0.054
C2 -3.124 2.069 -0.182 0.112 0.052 -0.022 -1.706 -2.262 -0.657 0.147
C3 -1.572 2.409 -0.211 0.190 -0.005 -0.009 -4.592 1.742 5.272 0.464
C4 -0.954 1.605 -1.166 0.049 0.058 -0.016 3.098 -4.619 -1.114 0.049
C5 -0.201 0.483 -0.789 -0.058 -0.104 -0.008 -2.184 4.520 0.340 0.173
C6 0.523 -0.289 -1.696 0.003 -0.038 0.080 -14.354 15.342 -8.542 0.655
N7 1.217 -1.106 -1.582 -0.137 0.088 -0.019 16.911 -17.970 5.393 2.000
C8 1.684 -1.493 -0.250 -0.062 0.004 -0.001 2.618 3.265 -3.211 0.073
C9 2.874 -0.741 0.373 0.116 0.039 -0.014 -6.509 -2.444 -5.343 0.388
C10 3.087 -1.132 1.551 -0.063 0.042 -0.109 6.440 -0.202 8.872 0.691
N11 2.760 -2.229 2.348 0.141 -0.028 0.022 -5.647 -0.815 -3.182 0.422
C12 1.595 -2.886 1.750 -0.059 -0.006 0.052 5.747 4.218 -2.786 0.255
C13 1.206 -2.593 0.241 0.017 -0.013 -0.184 0.963 -2.233 8.462 0.756
H14 -2.893 0.200 -0.059 -0.012 0.090 0.065 2.004 -2.653 -1.556 0.182
H15 -3.775 2.654 0.432 0.006 -0.040 -0.060 0.432 1.205 0.479 0.037
H16 -3.660 2.051 -1.178 0.011 -0.039 -0.016 1.191 0.344 0.525 0.004
H17 -1.386 2.315 1.028 -0.039 -0.017 0.225 0.487 0.016 -3.601 0.415
H18 -1.697 3.456 -0.445 -0.003 -0.003 0.072 0.867 0.499 -0.158 0.008
H19 -1.170 1.697 -2.243 0.036 0.016 -0.034 0.113 0.346 0.596 0.005
H20 0.035 0.389 0.244 -0.047 -0.032 -0.022 0.006 -0.241 0.768 0.005
H21 0.364 -0.161 -2.890 0.099 -0.106 -0.075 -0.838 1.040 2.125 0.176
H22 3.272 0.011 -0.188 0.039 -0.044 -0.081 1.130 2.019 -0.897 -0.014
H23 3.967 -0.542 2.167 0.034 0.088 -0.005 -2.007 -1.208 -1.653 0.083
H24 1.313 -3.703 2.298 0.085 0.010 0.055 -1.183 -1.951 0.932 0.034
H25 0.469 -3.280 0.102 0.053 -0.106 0.140 -2.191 -1.112 -2.024 0.141

Sum of the work: 7.095 eV. Energy above the relaxed shape: 7.006 eV